## Calculated reaction enthalpies from bond strengths (gas phase, 298.15 K, bond dissociation enthalpies in kcal/mol, ±0.4 kcal/mol)

C#CC#CC + C -> CC#CC#CC + [H][H]; broken C-H in C#CC#CC 130.8, C-H in C 104.7; formed C-C in CC#CC#CC 123.9, H-H in [H][H] 104.1; ΔH 235.5 - 228.0 = 7.5 kcal/mol